Electron affinities of radicals (computed, isolated molecules, 298.15 K, from a machine-learned potential, ±0.5 kcal/mol)

radical                 anion                    electron affinity (kcal/mol)
[O]B(O)C=C(C(F)F)C1CC1  [O-]B(O)C=C(C(F)F)C1CC1  83.3